Relaxed molecules: calculated positions (Å); atoms in the order of the SMILES, hydrogens last

**O=C1[C@H](C2CCC2)CC[C@@H]1F**

Double bond: O1=C2

Angles: O1–C2–C3 127°, O1–C2–C10 125°, C3–C2–C10 109°, C2–C3–C4 109°, C2–C3–C8 104°, C4–C3–C8 112°, C3–C4–C5 118°, C3–C4–C7 119°, C5–C4–C7 88°, C4–C5–C6 88°, C5–C6–C7 88°, C4–C7–C6 88°, C3–C8–C9 105°, C8–C9–C10 103°, C2–C10–C9 104°, C2–C10–F11 112°, C9–C10–F11 114°

C3 [C@H]: H12, C4, C8 anticlockwise seen from C2

O1: at (-2.404, -1.067, 0.125)
C2: at (-1.807, -0.046, -0.099)
C3: at (-0.424, 0.081, -0.718)
C4: at (0.592, -0.551, 0.223)
C5: at (2.061, -0.662, -0.248)
C6: at (2.127, -2.032, 0.462)
C7: at (0.585, -2.083, 0.416)
C8: at (-0.227, 1.599, -0.862)
C9: at (-1.058, 2.207, 0.277)
C10: at (-2.312, 1.354, 0.261)
F11: at (-3.000, 1.354, 1.450)
H12: at (-0.391, -0.448, -1.671)
H13: at (0.558, -0.059, 1.199)
H14: at (2.108, -0.775, -1.332)
H15: at (2.760, 0.114, 0.060)
H16: at (2.676, -2.830, -0.033)
H17: at (2.491, -1.931, 1.484)
H18: at (0.229, -2.579, -0.487)
H19: at (0.048, -2.485, 1.271)
H20: at (0.823, 1.884, -0.808)
H21: at (-0.611, 1.942, -1.824)
H22: at (-0.559, 2.066, 1.236)
H23: at (-1.262, 3.266, 0.147)
H24: at (-3.000, 1.679, -0.526)

**C/C(=C\C(F)F)[N+](=O)[O-]**

Double bonds: C2=C3, N7=O8

Angles: C1–C2–C3 129°, C1–C2–N7 115°, C3–C2–N7 116°, C2–C3–C4 123°, C3–C4–F5 111°, C3–C4–F6 111°, F5–C4–F6 107°, C2–N7–O8 116°, C2–N7–O9 119°, O8–N7–O9 125°

C2=C3 E: N7 and C4 on opposite sides

C1: at (0.043, 1.508, 0.045)
C2: at (0.253, 0.136, -0.485)
C3: at (-0.069, -1.035, 0.056)
C4: at (-0.748, -1.161, 1.386)
F5: at (-1.941, -0.507, 1.385)
F6: at (0.005, -0.601, 2.370)
N7: at (0.916, 0.081, -1.813)
O8: at (1.207, 1.156, -2.314)
O9: at (1.131, -1.009, -2.320)
H10: at (-0.453, 1.460, 1.008)
H11: at (0.997, 2.020, 0.153)
H12: at (-0.562, 2.089, -0.647)
H13: at (0.163, -1.942, -0.480)
H14: at (-0.937, -2.196, 1.659)